Computed isomers (gas phase, 298.15 K)

**C8H9BO3 (±0.02 eV)**

isomer: ΔH relative to the lowest isomer listed (eV)
- C=C(/C=C/B(O)O)c1ccco1: 1.741
- O=C(Cc1ccccc1)B(O)O: 0.423
- CC(=O)c1ccc(B(O)O)cc1: 0.000

**C7H12N2O (±0.009 eV)**

- NCCC(=O)/N=C\C1CC1: 0.033
- NCCC(=O)/N=C/C1CC1: 0.000

**C12H9NO4S (±0.03 eV)**

- CC(=O)Oc1ccc(-c2ccc([N+](=O)[O-])cc2)s1: 1.240
- COC(=O)c1ccc(-c2ccc([N+](=O)[O-])cc2)s1: 1.076
- O=S(=O)(Nc1occ2ccccc12)c1ccco1: 0.741
- O=C(O)Cc1ccc(-c2ccc([N+](=O)[O-])cc2)s1: 0.730
- O=C(O[C@]1(O)Cc2oncc2S1)c1ccccc1: 0.000

**C8H11NS (±0.02 eV)**

- CSCNc1ccccc1: 0.209
- CCNc1cccc(S)c1: 0.042
- NCCc1cccc(S)c1: 0.002
- Cc1cccc(NCS)c1: 0.000